Calculated conformers of C=C(C)[C@](N)(C#N)CCC#N (isolated molecules, atoms numbered as in the SMILES, hydrogens last, from a machine-learned potential, ±0.1 kcal/mol)

conformer: shape | ΔE (kcal/mol)
- 1: C1-C2-C4-N5 -10°; C2-C4-N5-H17 -176°; C2-C4-C8-C9 -58°; C4-C8-C9-C10 -176° | 0.00
- 2: C1-C2-C4-N5 -12°; C2-C4-N5-H17 -173°; C2-C4-C8-C9 -57°; C4-C8-C9-C10 86° | 0.09
- 3: C1-C2-C4-N5 125°; C2-C4-N5-H17 -178°; C2-C4-C8-C9 61°; C4-C8-C9-C10 -82° | 0.20
- 4: C1-C2-C4-N5 116°; C2-C4-N5-H17 -62°; C2-C4-C8-C9 164°; C4-C8-C9-C10 64° | 0.53
- 5: C1-C2-C4-N5 -15°; C2-C4-N5-H17 177°; C2-C4-C8-C9 -69°; C4-C8-C9-C10 -86° | 1.00